# Conformers (calculated, isolated molecules, atoms numbered as in the SMILES, hydrogens last, ±0.4 kJ/mol)

## C#C[C@H]1CO[C@H](SC)C1

conformer	shape	energy above the lowest (kJ/mol)
1	O5-C6-S7-C8 59°	0.00
2	O5-C6-S7-C8 62°	0.68
3	O5-C6-S7-C8 -64°	7.33
4	O5-C6-S7-C8 -57°	9.31
5	O5-C6-S7-C8 167°	9.62

19
C#C[C@H]1CO[C@H](SC)C1 conformer 1, 0.00 kJ/mol
C -2.274 -2.438 -2.083
C -1.562 -1.860 -1.301
C -0.701 -1.146 -0.365
C 0.632 -0.666 -0.994
O 0.724 0.737 -0.742
C -0.101 1.038 0.358
S 0.680 0.659 1.958
C 2.117 1.731 1.791
C -1.325 0.157 0.168
H -2.902 -2.950 -2.769
H -0.477 -1.803 0.475
H 0.656 -0.805 -2.071
H 1.476 -1.183 -0.538
H -0.306 2.106 0.317
H 2.747 1.566 2.661
H 1.814 2.775 1.761
H 2.668 1.477 0.889
H -1.966 0.602 -0.591
H -1.900 0.004 1.078

19
C#C[C@H]1CO[C@H](SC)C1 conformer 2, 0.68 kJ/mol
C -0.037 2.557 -2.643
C -0.048 1.427 -2.223
C -0.063 0.062 -1.701
C 1.180 -0.231 -0.856
O 0.870 0.316 0.415
C -0.473 -0.029 0.690
S -0.618 -1.606 1.570
C 0.272 -1.154 3.069
C -1.190 -0.155 -0.668
H -0.025 3.551 -3.014
H -0.149 -0.638 -2.531
H 2.083 0.251 -1.218
H 1.332 -1.311 -0.777
H -0.873 0.758 1.326
H -0.252 -0.364 3.601
H 1.279 -0.833 2.819
H 0.317 -2.039 3.698
H -1.626 -1.146 -0.785
H -1.980 0.583 -0.774

19
C#C[C@H]1CO[C@H](SC)C1 conformer 3, 7.33 kJ/mol
C -2.782 -0.965 -2.029
C -1.829 -0.550 -1.418
C -0.697 -0.032 -0.663
C -0.965 1.310 0.014
O 0.068 1.429 0.976
C 0.338 0.137 1.515
S 2.102 -0.054 1.812
C 2.712 0.066 0.124
C -0.298 -0.883 0.549
H -3.616 -1.332 -2.572
H 0.161 0.084 -1.328
H -0.900 2.162 -0.658
H -1.951 1.298 0.490
H -0.103 0.055 2.511
H 2.397 1.007 -0.319
H 2.379 -0.772 -0.484
H 3.798 0.045 0.183
H -1.193 -1.313 0.999
H 0.378 -1.695 0.297

19
C#C[C@H]1CO[C@H](SC)C1 conformer 4, 9.31 kJ/mol
C 0.332 -3.553 -0.039
C -0.135 -2.475 0.231
C -0.678 -1.153 0.540
C 0.277 -0.331 1.409
O 1.227 0.235 0.513
C 0.697 0.252 -0.810
S 0.890 1.868 -1.585
C 0.038 2.896 -0.378
C -0.738 -0.257 -0.702
H 0.740 -4.505 -0.270
H -1.652 -1.260 1.015
H -0.278 0.462 1.919
H 0.814 -0.928 2.142
H 1.297 -0.413 -1.435
H 0.455 2.718 0.610
H -1.036 2.726 -0.377
H 0.227 3.928 -0.664
H -1.051 -0.778 -1.602
H -1.424 0.568 -0.515

## C#C[C@H]1CO[C@@H](SC)C1

conformer	shape	energy above the lowest (kJ/mol)
1	O5-C6-S7-C8 -63°	0.00
2	O5-C6-S7-C8 57°	8.78
3	O5-C6-S7-C8 60°	11.62
4	O5-C6-S7-C8 -62°	13.54
5	O5-C6-S7-C8 -178°	14.77

19
C#C[C@H]1CO[C@@H](SC)C1 conformer 1, 0.00 kJ/mol
C 3.617 0.188 1.313
C 2.687 0.309 0.556
C 1.550 0.422 -0.348
C 0.876 -0.915 -0.663
O -0.385 -0.531 -1.183
C -0.867 0.515 -0.356
S -1.881 -0.091 1.014
C -3.224 -0.810 0.054
C 0.368 1.232 0.221
H 4.437 0.085 1.979
H 1.878 0.867 -1.288
H 1.390 -1.500 -1.419
H 0.759 -1.505 0.250
H -1.487 1.147 -0.989
H -2.836 -1.568 -0.621
H -3.747 -0.040 -0.509
H -3.914 -1.268 0.757
H 0.406 2.276 -0.077
H 0.372 1.187 1.309

19
C#C[C@H]1CO[C@@H](SC)C1 conformer 2, 8.78 kJ/mol
C 2.063 -2.366 -1.509
C 1.209 -1.960 -0.762
C 0.196 -1.434 0.142
C 0.750 -0.462 1.183
O -0.383 0.255 1.655
C -1.398 0.266 0.652
S -1.941 1.941 0.257
C -0.367 2.676 -0.212
C -0.854 -0.541 -0.526
H 2.813 -2.730 -2.167
H -0.298 -2.258 0.659
H 1.218 -0.954 2.031
H 1.472 0.214 0.714
H -2.293 -0.202 1.068
H 0.351 2.549 0.594
H -0.555 3.736 -0.357
H 0.022 2.260 -1.138
H -1.638 -1.095 -1.033
H -0.365 0.106 -1.252

19
C#C[C@H]1CO[C@@H](SC)C1 conformer 3, 11.62 kJ/mol
C 0.031 -1.686 -2.173
C 0.260 -1.523 -1.000
C 0.532 -1.311 0.420
C 1.735 -0.385 0.632
O 1.209 0.923 0.520
C -0.030 0.926 1.219
S -1.089 2.239 0.612
C -1.245 1.746 -1.112
C -0.589 -0.512 1.118
H -0.165 -1.829 -3.206
H 0.691 -2.277 0.898
H 2.515 -0.502 -0.114
H 2.153 -0.547 1.632
H 0.143 1.189 2.267
H -1.742 0.784 -1.215
H -0.265 1.707 -1.579
H -1.849 2.512 -1.593
H -0.778 -0.905 2.115
H -1.518 -0.550 0.559

19
C#C[C@H]1CO[C@@H](SC)C1 conformer 4, 13.54 kJ/mol
C 1.833 -0.409 -2.486
C 0.852 -0.772 -1.888
C -0.338 -1.232 -1.176
C -0.021 -1.785 0.217
O -0.119 -0.690 1.125
C -0.800 0.401 0.525
S 0.275 1.844 0.321
C 0.637 2.118 2.063
C -1.310 -0.094 -0.827
H 2.700 -0.074 -2.997
H -0.833 -1.991 -1.781
H 0.980 -2.204 0.285
H -0.754 -2.547 0.493
H -1.609 0.695 1.194
H 1.148 1.255 2.479
H -0.278 2.316 2.619
H 1.285 2.988 2.123
H -2.312 -0.503 -0.706
H -1.337 0.686 -1.582